Tautomers, calculated (gas phase, 298.15 K, from a machine-learned potential, ±2 kJ/mol):

tautomer A	tautomer B	ΔH (A to B) (kJ/mol)	ΔG (A to B) (kJ/mol)	B at equilibrium (%)
NCC=CC=C(O)CC1CC1	NCCC=CC(=O)CC1CC1	-31.3	-32.3	>99
NCC=CCC(O)=CC1CC1	NCCC=CC(=O)CC1CC1	-45.7	-46.2	>99
NCCC=CC(O)=CC1CC1	NCCC=CC(=O)CC1CC1	-38.6	-42.1	>99
NCC=CCC(=O)CC1CC1	NCCC=CC(=O)CC1CC1	-10.8	-10.5	99
OOC(O)=COC(F)(F)F	O=C(COC(F)(F)F)OO	-97.5	-94.6	>99
C=C(CN=O)ON=C(CNC)c1cc(NO)co1	C=C(C=NO)ON=C(CNC)c1cc(NO)co1	-71.7	-69.7	>99
CSN1CCC(S)C=C1O	CSN1CCC(S)CC1=O	-69.5	-71.7	>99
OC(=NC1CCCCNCC1)NC#Cc1nnco1	O=C(NC#Cc1nnco1)NC1CCCCNCC1	-92.8	-92.5	>99
OC(=NC#Cc1nnco1)NC1CCCCNCC1	O=C(NC#Cc1nnco1)NC1CCCCNCC1	-41.7	-41.8	>99
OC(C=CC1CO1)=CCCl	O=C(C=CC1CO1)CCCl	-33.4	-36.4	>99
C=C(O)OC1CCC(C(=C)O)CC1	CC(=O)OC1CCC(C(C)=O)CC1	-156.9	-162.9	>99
C=C(O)C1CCC(OC(C)=O)CC1	CC(=O)OC1CCC(C(C)=O)CC1	-46.0	-48.3	>99
C=C(O)OC1CCC(=C(C)O)CC1	CC(=O)OC1CCC(C(C)=O)CC1	-158.4	-161.4	>99
CC(=O)OC1CCC(=C(C)O)CC1	CC(=O)OC1CCC(C(C)=O)CC1	-46.6	-47.0	>99
CN(C)CSC(O)=Cc1ccc([N+](=O)[O-])cc1	CN(C)CSC(=O)Cc1ccc([N+](=O)[O-])cc1	-46.2	-47.7	>99